**Deprotonation enthalpies (computed, isolated molecules, 298.15 K, ±2 kJ/mol)**

**CC1(C(N)=O)OCCO1**

ion formed: atom | deprotonation enthalpy (kJ/mol)
- CC1(C([NH-])=O)OCCO1: N | 1491

**CC(=O)NCNC(=O)c1cccc(S)c1**

- CC(=O)NCNC(=O)c1cccc([S-])c1: S | 1389
- CC(=O)NC[N-]C(=O)c1cccc(S)c1: N | 1433
- CC(=O)[N-]CNC(=O)c1cccc(S)c1: N | 1449
- [CH2-]C(=O)NCNC(=O)c1cccc(S)c1: C | 1520

**CC(=O)Nc1c[nH]c2cc(C(=O)O)ccc12**

- CC(=O)Nc1c[n-]c2cc(C(=O)O)ccc12: N | 1394
- CC(=O)Nc1c[nH]c2cc(C(=O)[O-])ccc12: O | 1420
- CC(=O)[N-]c1c[nH]c2cc(C(=O)O)ccc12: N | 1439
- [CH2-]C(=O)Nc1c[nH]c2cc(C(=O)O)ccc12: C | 1533

**CC(=O)OOCS(C)(=O)=O**

- [CH2-]C(=O)OOCS(C)(=O)=O: C | 1480
- [CH2-]S(=O)(=O)COOC(C)=O: C | 1500